## Reaction enthalpies from bond strengths (computed, gas phase, 298.15 K, bond dissociation enthalpies in kJ/mol, ±2 kJ/mol)

C#CCC(N)CS + hydrogen sulfide (S) -> C#CCC(N)S + methanethiol (CS)
Broken: C-C in C#CCC(N)CS 326.8, S-H in hydrogen sulfide (S) 380.5
Formed: C-S in C#CCC(N)S 292.4, C-H in methanethiol (CS) 396.7
ΔH = 707.3 - 689.1 = 18.2 kJ/mol

C#CCC(N)CSC + chlorine (ClCl) -> C#CCC(Cl)CSC + NCl
Broken: C-N in C#CCC(N)CSC 364.9, Cl-Cl in chlorine (ClCl) 242.0
Formed: C-Cl in C#CCC(Cl)CSC 350.8, N-Cl in NCl 256.4
ΔH = 606.9 - 607.2 = -0.3 kJ/mol

C#CCC(N)C[N+](=O)[O-] + chloromethane (CCl) -> C#CCC(C)N + O=[N+]([O-])CCl
Broken: C-C in C#CCC(N)C[N+](=O)[O-] 351.5, C-Cl in chloromethane (CCl) 349.7
Formed: C-C in C#CCC(C)N 351.7, C-Cl in O=[N+]([O-])CCl 322.9
ΔH = 701.2 - 674.6 = 26.6 kJ/mol